**Isomers of C5H8OS, computed (gas phase, 298.15 K, ±0.17 kcal/mol)**

isomer: enthalpy above the lowest of these (kcal/mol)
- C=C/C=C/[S@](C)=O: 0.0
- C=C/C=C\[S@](C)=O: 2.6